Enthalpies of homolysis, computed (isolated molecules, 298.15 K, ±0.4 kcal/mol):

NC=CCCN:

{"bond": "C-N", "radicals_formed": "amino radical ([NH2]) + [CH]=CCCN", "enthalpy_of_homolysis_kcal_per_mol": 103.4}
{"bond": "C-C", "radicals_formed": "[CH]=CN + [CH2]CN", "enthalpy_of_homolysis_kcal_per_mol": 104.1}
{"bond": "C-C", "radicals_formed": "[CH2]C=CN + [CH2]N", "enthalpy_of_homolysis_kcal_per_mol": 66.8}
{"bond": "C-N", "radicals_formed": "[CH2]CC=CN + amino radical ([NH2])", "enthalpy_of_homolysis_kcal_per_mol": 88.5}
{"bond": "N-H", "radicals_formed": "[NH]C=CCCN + hydrogen atom ([H])", "enthalpy_of_homolysis_kcal_per_mol": 88.5}
{"bond": "C-H", "radicals_formed": "N[C]=CCCN + hydrogen atom ([H])", "enthalpy_of_homolysis_kcal_per_mol": 106.9}
{"bond": "C-H", "radicals_formed": "NC=[C]CCN + hydrogen atom ([H])", "enthalpy_of_homolysis_kcal_per_mol": 111.5}
{"bond": "C-H", "radicals_formed": "NC=C[CH]CN + hydrogen atom ([H])", "enthalpy_of_homolysis_kcal_per_mol": 83.0}
{"bond": "C-H", "radicals_formed": "N[CH]CC=CN + hydrogen atom ([H])", "enthalpy_of_homolysis_kcal_per_mol": 93.0}
{"bond": "N-H", "radicals_formed": "[NH]CCC=CN + hydrogen atom ([H])", "enthalpy_of_homolysis_kcal_per_mol": 99.8}

CCCC=NCCl:

{"bond": "C-C", "radicals_formed": "methyl radical ([CH3]) + [CH2]CC=NCCl", "enthalpy_of_homolysis_kcal_per_mol": 89.8}
{"bond": "C-C", "radicals_formed": "ethyl radical ([CH2]C) + [CH2]C=NCCl", "enthalpy_of_homolysis_kcal_per_mol": 75.5}
{"bond": "C-C", "radicals_formed": "[CH2]CC + [CH]=NCCl", "enthalpy_of_homolysis_kcal_per_mol": 92.0}
{"bond": "C-N", "radicals_formed": "CCCC=[N] + [CH2]Cl", "enthalpy_of_homolysis_kcal_per_mol": 72.7}
{"bond": "C-Cl", "radicals_formed": "[CH2]N=CCCC + chlorine atom ([Cl])", "enthalpy_of_homolysis_kcal_per_mol": 72.3}
{"bond": "C-H", "radicals_formed": "[CH2]CCC=NCCl + hydrogen atom ([H])", "enthalpy_of_homolysis_kcal_per_mol": 101.4}
{"bond": "C-H", "radicals_formed": "C[CH]CC=NCCl + hydrogen atom ([H])", "enthalpy_of_homolysis_kcal_per_mol": 98.9}
{"bond": "C-H", "radicals_formed": "CC[CH]C=NCCl + hydrogen atom ([H])", "enthalpy_of_homolysis_kcal_per_mol": 87.6}
{"bond": "C-H", "radicals_formed": "CCC[C]=NCCl + hydrogen atom ([H])", "enthalpy_of_homolysis_kcal_per_mol": 97.5}
{"bond": "C-H", "radicals_formed": "CCCC=N[CH]Cl + hydrogen atom ([H])", "enthalpy_of_homolysis_kcal_per_mol": 85.7}